Reaction energies, calculated (isolated molecules, 298.15 K, ±4 kJ/mol):

reaction	type	heat of reaction (kJ/mol)
CC(C)(C)c1cc(=O)c2ccccc2o1 + ClCl (chlorine) → CC(C)(CCl)c1cc(=O)c2ccccc2o1 + Cl (hydrogen chloride)	chlorination of a saturated carbon	-117.1
CCc1cccc(C(=O)NC)c1 + C (methane) → CC (ethane) + CNC(=O)c1cccc(C)c1	exchange of groups with methane	11.3
CC(=O)NCOC(=O)CCc1ccccc1 + ClCl (chlorine) → O=C(CCl)NCOC(=O)CCc1ccccc1 + Cl (hydrogen chloride)	chlorination of a saturated carbon	-109.1